Distorted molecules: calculated positions (Å) and forces (eV/Å, ±0.009); atoms in the order of the SMILES, hydrogens last

## FC(F)(F)OC[SiH2]C1CCC1

Energy above the relaxed shape: 0.368 eV

F1: at (-1.998, -1.820, 1.604); force (-0.001, -0.005, -0.010)
C2: at (-2.194, -1.928, 0.283); force (-0.022, 0.026, -0.007)
F3: at (-3.502, -1.736, 0.076); force (0.030, -0.003, 0.008)
F4: at (-1.893, -3.162, -0.080); force (0.002, -0.009, -0.001)
O5: at (-1.430, -1.084, -0.419); force (0.005, -0.012, 0.022)
C6: at (-1.653, 0.318, -0.136); force (-0.005, -0.014, -0.016)
Si7: at (-0.438, 1.332, -1.167); force (0.010, 0.023, -0.009)
C8: at (1.330, 1.075, -0.646); force (-0.004, 0.002, -0.024)
C9: at (1.810, -0.406, -0.570); force (0.115, 0.041, -0.002)
C10: at (1.604, -0.362, 0.959); force (5.446, 2.291, -1.584)
C11: at (1.577, 1.180, 0.889); force (0.107, 0.022, -0.019)
H12: at (-2.681, 0.577, -0.394); force (0.002, 0.002, 0.002)
H13: at (-1.516, 0.499, 0.932); force (0.003, 0.003, 0.018)
H14: at (-0.835, 2.741, -0.950); force (-0.002, -0.001, 0.000)
H15: at (-0.640, 0.971, -2.585); force (0.001, 0.001, 0.000)
H16: at (1.955, 1.729, -1.258); force (-0.017, -0.008, 0.009)
H17: at (1.248, -1.155, -1.124); force (-0.014, -0.016, 0.004)
H18: at (2.864, -0.488, -0.833); force (-0.017, 0.002, -0.025)
H19: at (0.754, -0.724, 1.209); force (-5.715, -2.400, 1.648)
H20: at (2.372, -0.817, 1.578); force (0.108, 0.041, -0.022)
H21: at (2.553, 1.614, 1.101); force (-0.011, 0.018, -0.004)
H22: at (0.834, 1.698, 1.495); force (-0.021, -0.005, 0.011)

## C=C/C=C(\C(=O)Oc1ccccc1)S(C)(=O)=O

Energy above the relaxed shape: 2.001 eV

C1: at (-0.433, 4.479, -1.714); force (-2.993, 4.766, -3.477)
C2: at (-0.414, 3.212, -1.428); force (-1.060, -2.120, 0.218)
C3: at (0.656, 2.776, -0.552); force (0.062, -0.944, 0.459)
C4: at (0.846, 1.518, -0.103); force (0.508, -0.669, 0.268)
C5: at (-0.024, 0.357, -0.536); force (-0.269, 1.599, -2.070)
O6: at (-0.593, 0.335, -1.637); force (1.169, -0.736, 2.961)
O7: at (-0.073, -0.579, 0.450); force (0.573, 1.733, -0.453)
C8: at (-0.638, -1.748, 0.120); force (-1.022, -4.380, -0.647)
C9: at (0.253, -2.883, -0.212); force (-3.495, 1.964, 0.737)
C10: at (-0.352, -4.110, -0.412); force (-3.023, 2.743, 0.593)
C11: at (-1.813, -4.172, -0.335); force (2.930, -3.909, -1.052)
C12: at (-2.597, -3.145, -0.017); force (-0.720, 0.336, 0.063)
C13: at (-2.044, -1.936, 0.222); force (2.860, 2.486, 0.528)
S14: at (2.381, 1.161, 0.884); force (-5.078, 5.927, 0.115)
C15: at (1.756, 0.916, 2.452); force (-1.469, -2.616, 1.095)
O16: at (2.924, 0.075, 0.292); force (2.859, -5.634, -2.060)
O17: at (3.080, 2.390, 0.947); force (0.942, 0.952, 0.099)
H18: at (-1.281, 4.950, -2.495); force (2.133, -1.562, 2.222)
H19: at (0.201, 5.313, -1.401); force (0.297, -0.864, 0.223)
H20: at (-1.267, 2.555, -1.819); force (1.838, 0.757, 0.728)
H21: at (1.369, 3.527, -0.198); force (-0.268, -0.152, -0.226)
H22: at (1.278, -2.688, -0.270); force (1.394, 0.074, -0.049)
H23: at (0.247, -4.918, -0.606); force (0.938, -2.019, -0.539)
H24: at (-2.258, -5.166, -0.546); force (0.293, 0.780, 0.229)
H25: at (-3.644, -3.234, 0.070); force (-0.980, -0.336, -0.013)
H26: at (-2.640, -1.107, 0.561); force (-0.090, 0.256, -0.090)
H27: at (2.594, 0.750, 3.062); force (1.358, -0.539, 0.832)
H28: at (1.087, 0.001, 2.512); force (0.859, 1.141, -0.270)
H29: at (1.275, 1.741, 2.919); force (-0.549, 0.968, -0.422)

## O=CCBC1CC1

Energy above the relaxed shape: 0.279 eV

O1: at (-1.935, 1.804, 2.664); force (1.469, -2.602, 0.303)
C2: at (-1.124, 0.853, 2.564); force (-0.577, 6.049, -2.892)
C3: at (0.026, 0.986, 1.557); force (-0.434, -0.859, 0.757)
B4: at (-0.049, -0.126, 0.448); force (0.075, 0.077, 0.015)
C5: at (0.516, 0.056, -0.953); force (-0.016, 0.006, -0.020)
C6: at (1.039, -1.179, -1.691); force (0.011, -0.019, 0.017)
C7: at (-0.266, -0.622, -2.091); force (0.005, 0.045, -0.046)
H8: at (-1.198, -0.012, 3.096); force (-0.395, -2.610, 1.724)
H9: at (0.155, 1.996, 1.171); force (-0.233, -0.015, 0.212)
H10: at (0.935, 0.709, 2.114); force (0.118, -0.001, -0.086)
H11: at (-0.550, -1.180, 0.718); force (-0.001, -0.031, -0.001)
H12: at (0.993, 0.986, -1.237); force (-0.014, -0.016, 0.003)
H13: at (1.054, -2.109, -1.144); force (0.001, 0.009, -0.006)
H14: at (1.884, -1.013, -2.340); force (0.003, -0.004, -0.004)
H15: at (-0.326, -0.063, -3.012); force (0.000, -0.016, 0.015)
H16: at (-1.161, -1.159, -1.820); force (-0.014, -0.013, 0.008)

## COCCBBr

Energy above the relaxed shape: 2.731 eV

C1: at (1.374, 0.389, -2.102); force (-1.902, 2.319, 8.373)
O2: at (0.343, -0.459, -1.263); force (1.793, 1.530, -1.582)
C3: at (0.077, 0.077, 0.073); force (5.883, 7.408, -6.486)
C4: at (-0.898, -0.632, 0.569); force (-0.800, -6.069, 10.500)
B5: at (-1.321, -0.317, 2.121); force (1.497, 0.277, -3.781)
Br6: at (-0.652, 1.124, 2.991); force (0.844, 1.691, 1.140)
H7: at (0.917, 1.423, -2.134); force (0.737, -0.984, 0.012)
H8: at (1.395, 0.010, -2.992); force (0.386, -2.547, -4.942)
H9: at (2.352, 0.408, -1.498); force (-1.353, -0.087, -1.248)
H10: at (-0.282, 1.197, -0.028); force (0.627, -1.539, -0.161)
H11: at (1.070, 0.209, 0.510); force (-0.370, -0.557, 0.915)
H12: at (-0.511, -1.701, 0.850); force (-0.534, 1.104, -0.639)
H13: at (-1.738, -0.819, 0.132); force (-4.824, -0.682, -3.509)
H14: at (-2.006, -0.955, 2.676); force (-1.983, -1.862, 1.407)